**Calculated bond lengths and angles (gas phase, atoms numbered as in the SMILES, hydrogens last)**

**C=CC[C@@H](CC(C)=O)OC(C)=O**

bond     length (Å)
C1=C2    1.333
C2-C3    1.497
C3-C4    1.523
C4-C5    1.517
C5-C6    1.512
C6-C7    1.506
C6=O8    1.212
C4-O9    1.448
O9-C10   1.346
C10-C11  1.500
C10=O12  1.205

angle        value (degrees)
C1-C2-C3     123.8
C2-C3-C4     113.5
C3-C4-C5     114.0
C3-C4-O9     106.0
C5-C4-O9     108.7
C4-C5-C6     113.7
C5-C6-C7     115.9
C5-C6-O8     122.2
C7-C6-O8     121.9
C4-O9-C10    116.3
O9-C10-C11   110.8
O9-C10-O12   123.8
C11-C10-O12  125.4

**C=CC[C@@H](CC(C)C)OC(C)=O**

bond     length (Å)
C1=C2    1.332
C2-C3    1.496
C3-C4    1.523
C4-C5    1.515
C5-C6    1.527
C6-C7    1.524
C6-C8    1.524
C4-O9    1.444
O9-C10   1.346
C10-C11  1.500
C10=O12  1.205

angle        value (degrees)
C1-C2-C3     124.0
C2-C3-C4     112.6
C3-C4-C5     112.6
C3-C4-O9     108.0
C5-C4-O9     107.3
C4-C5-C6     114.9
C5-C6-C7     112.1
C5-C6-C8     109.6
C7-C6-C8     110.5
C4-O9-C10    117.5
O9-C10-C11   110.4
O9-C10-O12   124.4
C11-C10-O12  125.2